## Calculated bonds broken and formed (isolated molecules, 298.15 K, bond dissociation enthalpies in kJ/mol, from a machine-learned potential, ±1.9 kJ/mol)

CCCC(O)CBr + hydrogen chloride, Cl -> OC(CBr)CCCCl + hydrogen, [H][H]; broken C-H in CCCC(O)CBr 424.2, Cl-H in hydrogen chloride, Cl 431.1; formed C-Cl in OC(CBr)CCCCl 354.9, H-H in hydrogen, [H][H] 435.4; ΔH 855.3 - 790.3 = 65.0 kJ/mol